Enthalpies of isomers of C11H14O3 (calculated, gas phase, 298.15 K, ±3 kJ/mol):

isomer,enthalpy above the lowest of these (kJ/mol)
CCOC(=O)[C@H](O)Cc1ccccc1,0.0
CC[C@H](O)C(=O)OCc1ccccc1,6.5
CC(C)(C)C(=O)CC(=O)c1ccco1,91.3
O=C1[C@H](CCO)CC[C@H]1c1ccco1,101.7
C=C/C=C(\CC(C)=O)C(=O)CC(C)=O,124.8
COC[C@H]1CC[C@H](c2ccco2)C1=O,146.5
C=C/C=C(\C(=O)OC)C(=O)C1CCC1,201.9
COO[C@H]1C[C@@H](c2ccccc2)CO1,325.7